Deprotonation enthalpy by substituent (calculated, isolated molecules, 298.15 K, machine-learned potential, ±2 kJ/mol):

{"substituent": "carboxy", "molecule": "CC(CC(=O)O)C[N+](=O)[O-]", "product": "CC([CH-][N+](=O)[O-])CC(=O)O", "deprotonation_enthalpy_kj_per_mol": 1416}
{"substituent": "methylsulfonyl", "molecule": "CC(C[N+](=O)[O-])CS(C)(=O)=O", "product": "CC([CH-][N+](=O)[O-])CS(C)(=O)=O", "deprotonation_enthalpy_kj_per_mol": 1424}
{"substituent": "acetamido", "molecule": "CC(=O)NCC(C)C[N+](=O)[O-]", "product": "CC(=O)NCC(C)[CH-][N+](=O)[O-]", "deprotonation_enthalpy_kj_per_mol": 1430}
{"substituent": "carbamoyl", "molecule": "CC(CC(N)=O)C[N+](=O)[O-]", "product": "CC([CH-][N+](=O)[O-])CC(N)=O", "deprotonation_enthalpy_kj_per_mol": 1431}
{"substituent": "cyano", "molecule": "CC(CC#N)C[N+](=O)[O-]", "product": "CC([CH-][N+](=O)[O-])CC#N", "deprotonation_enthalpy_kj_per_mol": 1437}
{"substituent": "hydroxymethyl", "molecule": "CC(CCO)C[N+](=O)[O-]", "product": "CC([CH-][N+](=O)[O-])CCO", "deprotonation_enthalpy_kj_per_mol": 1437}
{"substituent": "hydroxy", "molecule": "CC(CO)C[N+](=O)[O-]", "product": "CC([CH-][N+](=O)[O-])CO", "deprotonation_enthalpy_kj_per_mol": 1449}
{"substituent": "bromo", "molecule": "CC(CBr)C[N+](=O)[O-]", "product": "CC([CH-][N+](=O)[O-])CBr", "deprotonation_enthalpy_kj_per_mol": 1450}
{"substituent": "trifluoromethyl", "molecule": "CC(C[N+](=O)[O-])CC(F)(F)F", "product": "CC([CH-][N+](=O)[O-])CC(F)(F)F", "deprotonation_enthalpy_kj_per_mol": 1452}
{"substituent": "chloro", "molecule": "CC(CCl)C[N+](=O)[O-]", "product": "CC([CH-][N+](=O)[O-])CCl", "deprotonation_enthalpy_kj_per_mol": 1454}
{"substituent": "formyl", "molecule": "CC(CC=O)C[N+](=O)[O-]", "product": "CC([CH-][N+](=O)[O-])CC=O", "deprotonation_enthalpy_kj_per_mol": 1460}
{"substituent": "fluoro", "molecule": "CC(CF)C[N+](=O)[O-]", "product": "CC([CH-][N+](=O)[O-])CF", "deprotonation_enthalpy_kj_per_mol": 1462}
{"substituent": "acetyl", "molecule": "CC(=O)CC(C)C[N+](=O)[O-]", "product": "CC(=O)CC(C)[CH-][N+](=O)[O-]", "deprotonation_enthalpy_kj_per_mol": 1464}
{"substituent": "methylthio", "molecule": "CSCC(C)C[N+](=O)[O-]", "product": "CSCC(C)[CH-][N+](=O)[O-]", "deprotonation_enthalpy_kj_per_mol": 1464}
{"substituent": "mercapto", "molecule": "CC(CS)C[N+](=O)[O-]", "product": "CC([CH-][N+](=O)[O-])CS", "deprotonation_enthalpy_kj_per_mol": 1465}
{"substituent": "aminomethyl", "molecule": "CC(CCN)C[N+](=O)[O-]", "product": "CC([CH-][N+](=O)[O-])CCN", "deprotonation_enthalpy_kj_per_mol": 1466}
{"substituent": "acetoxy", "molecule": "CC(=O)OCC(C)C[N+](=O)[O-]", "product": "CC(=O)OCC(C)[CH-][N+](=O)[O-]", "deprotonation_enthalpy_kj_per_mol": 1467}
{"substituent": "benzyl", "molecule": "CC(CCc1ccccc1)C[N+](=O)[O-]", "product": "CC([CH-][N+](=O)[O-])CCc1ccccc1", "deprotonation_enthalpy_kj_per_mol": 1468}
{"substituent": "ethynyl", "molecule": "C#CCC(C)C[N+](=O)[O-]", "product": "C#CCC(C)[CH-][N+](=O)[O-]", "deprotonation_enthalpy_kj_per_mol": 1469}
{"substituent": "phenyl", "molecule": "CC(Cc1ccccc1)C[N+](=O)[O-]", "product": "CC([CH-][N+](=O)[O-])Cc1ccccc1", "deprotonation_enthalpy_kj_per_mol": 1471}
{"substituent": "methoxycarbonyl", "molecule": "COC(=O)CC(C)C[N+](=O)[O-]", "product": "COC(=O)CC(C)[CH-][N+](=O)[O-]", "deprotonation_enthalpy_kj_per_mol": 1472}
{"substituent": "amino", "molecule": "CC(CN)C[N+](=O)[O-]", "product": "CC([CH-][N+](=O)[O-])CN", "deprotonation_enthalpy_kj_per_mol": 1475}
{"substituent": "methoxy", "molecule": "COCC(C)C[N+](=O)[O-]", "product": "COCC(C)[CH-][N+](=O)[O-]", "deprotonation_enthalpy_kj_per_mol": 1479}
{"substituent": "vinyl", "molecule": "C=CCC(C)C[N+](=O)[O-]", "product": "C=CCC(C)[CH-][N+](=O)[O-]", "deprotonation_enthalpy_kj_per_mol": 1480}
{"substituent": "tert-butyl", "molecule": "CC(C[N+](=O)[O-])CC(C)(C)C", "product": "CC([CH-][N+](=O)[O-])CC(C)(C)C", "deprotonation_enthalpy_kj_per_mol": 1481}
{"substituent": "cyclopropyl", "molecule": "CC(CC1CC1)C[N+](=O)[O-]", "product": "CC([CH-][N+](=O)[O-])CC1CC1", "deprotonation_enthalpy_kj_per_mol": 1484}
{"substituent": "isopropyl", "molecule": "CC(C)CC(C)C[N+](=O)[O-]", "product": "CC(C)CC(C)[CH-][N+](=O)[O-]", "deprotonation_enthalpy_kj_per_mol": 1484}
{"substituent": "dimethylamino", "molecule": "CC(CN(C)C)C[N+](=O)[O-]", "product": "CC([CH-][N+](=O)[O-])CN(C)C", "deprotonation_enthalpy_kj_per_mol": 1485}
{"substituent": "ethyl", "molecule": "CCCC(C)C[N+](=O)[O-]", "product": "CCCC(C)[CH-][N+](=O)[O-]", "deprotonation_enthalpy_kj_per_mol": 1486}
{"substituent": "methyl", "molecule": "CCC(C)C[N+](=O)[O-]", "product": "CCC(C)[CH-][N+](=O)[O-]", "deprotonation_enthalpy_kj_per_mol": 1487}
{"substituent": "H", "molecule": "CC(C)C[N+](=O)[O-]", "product": "CC(C)[CH-][N+](=O)[O-]", "deprotonation_enthalpy_kj_per_mol": 1490}